Reaction energies, computed (isolated molecules, 298.15 K, ±3 kJ/mol)

reaction                                                                                                     heat of reaction (kJ/mol)  Gibbs energy of reaction (kJ/mol)
CC(C)(C)CC(=O)CC(C)(C)C + ClCl (chlorine) = CC(C)(C)CC(=O)C(Cl)C(C)(C)C + Cl (hydrogen chloride)             -117.5                     -114.0
CC(C)(C)CC(=O)CC(C)(C)C + [H][H] (hydrogen) = CC(C)(C)CC(O)CC(C)(C)C                                         -46.6                      -10.9
CC(C)(C)CC(=O)CC(C)(C)C + C (methane) = CC(C)(C)CC=O + CCC(C)(C)C                                            40.4                       27.9
CC(C)(C)CC(=O)CC(C)(C)C + CO (methanol) = COC(O)(CC(C)(C)C)CC(C)(C)C                                         -5.3                       52.7
CC(C)(C)CC(=O)CCc1ccccc1 + ClCl (chlorine) = CC(C)(C)CC(=O)CCc1ccccc1Cl + Cl (hydrogen chloride)             -124.1                     -121.4
CC(C)(C)CC(=O)CCc1ccccc1 + O[N+](=O)[O-] (nitric acid) = CC(C)(C)CC(=O)CCc1ccc([N+](=O)[O-])cc1 + O (water)  -126.7                     -121.2
CC(C)(C)CC(=O)CCc1ccccc1 + ClCl (chlorine) = CC(C)(C)CC(=O)CC(Cl)c1ccccc1 + Cl (hydrogen chloride)           -121.3                     -119.8
CC(C)(C)CC(=O)CCc1ccccc1 + ClCl (chlorine) = CC(C)(C)C(Cl)C(=O)CCc1ccccc1 + Cl (hydrogen chloride)           -120.0                     -116.4
CC(C)(C)CC(=O)CCl + [H][H] (hydrogen) = CC(C)(C)CC(O)CCl                                                     -72.4                      -34.1
CC(C)(C)CC(=O)CCl + ClCl (chlorine) = CC(C)(C)C(Cl)C(=O)CCl + Cl (hydrogen chloride)                         -113.8                     -110.1
CC(C)(C)CC(=O)CCl + C (methane) = CC(C)(C)CC=O + CCCl (chloroethane)                                         24.6                       16.7
CC(C)(C)CC(=O)CCl + CO (methanol) = COC(O)(CCl)CC(C)(C)C                                                     -32.6                      25.3
CC(C)(C)CC(=O)CN[N+](=O)[O-] + CO (methanol) = COC(O)(CN[N+](=O)[O-])CC(C)(C)C                               -27.3                      29.4
CC(C)(C)CC(=O)CN[N+](=O)[O-] + [H][H] (hydrogen) = CC(C)(C)CC(O)CN[N+](=O)[O-]                               -62.7                      -25.7
CC(C)(C)CC(=O)CN[N+](=O)[O-] + NO (hydroxylamine) = CC(C)(C)CC(CN[N+](=O)[O-])=NO + O (water)                -45.5                      -37.3
CC(C)(C)CC(=O)CN[N+](=O)[O-] + C (methane) = CC(=O)CC(C)(C)C + CN[N+](=O)[O-]                                16.1                       3.1
CC(C)(C)CC(=O)COS(C)(=O)=O + C#N (hydrogen cyanide) = CC(C)(C)CC(O)(C#N)COS(C)(=O)=O                         -31.7                      13.5
CC(C)(C)CC(=O)COS(C)(=O)=O + NO (hydroxylamine) = CC(C)(C)CC(COS(C)(=O)=O)=NO + O (water)                    -41.1                      -35.2
CC(C)(C)CC(=O)COS(C)(=O)=O + CN (methylamine) = CN=C(COS(C)(=O)=O)CC(C)(C)C + O (water)                      -0.3                       7.8
CC(C)(C)CC(=O)COS(C)(=O)=O + ClCl (chlorine) = CC(C)(CCl)CC(=O)COS(C)(=O)=O + Cl (hydrogen chloride)         -121.9                     -119.3
CC(C)(C)CC(=O)CS + ClCl (chlorine) = CC(C)(C)C(Cl)C(=O)CS + Cl (hydrogen chloride)                           -116.2                     -112.9
CC(C)(C)CC(=O)CS + C#N (hydrogen cyanide) = CC(C)(C)CC(O)(C#N)CS                                             -46.4                      4.6
CC(C)(C)CC(=O)CS + CO (methanol) = COC(O)(CS)CC(C)(C)C                                                       -32.4                      26.5
CC(C)(C)CC(=O)CS + O (water) = CC(C)(C)CC(O)(O)CS                                                            -19.6                      31.4
CC(C)(C)CC(=O)CS(C)(=O)=O + ClCl (chlorine) = CC(C)(C)CC(=O)CS(=O)(=O)CCl + Cl (hydrogen chloride)           -95.1                      -91.4
CC(C)(C)CC(=O)CS(C)(=O)=O + C (methane) = CCC(C)(C)C + CS(=O)(=O)CC=O                                        50.8                       36.9
CC(C)(C)CC(=O)CS(C)(=O)=O + [H][H] (hydrogen) = CC(C)(C)CC(O)CS(C)(=O)=O                                     -64.5                      -26.2
CC(C)(C)CC(=O)CS(C)(=O)=O + ClCl (chlorine) = CC(C)(CCl)CC(=O)CS(C)(=O)=O + Cl (hydrogen chloride)           -124.5                     -121.3
CC(C)(C)CC(=O)C[N+](=O)[O-] + O (water) = CC(C)(C)CC(O)(O)C[N+](=O)[O-]                                      -28.1                      25.1
CC(C)(C)CC(=O)C[N+](=O)[O-] + CO (methanol) = COC(O)(C[N+](=O)[O-])CC(C)(C)C                                 -38.7                      18.9
CC(C)(C)CC(=O)C[N+](=O)[O-] + ClCl (chlorine) = CC(C)(CCl)CC(=O)C[N+](=O)[O-] + Cl (hydrogen chloride)       -123.2                     -119.5
CC(C)(C)CC(=O)C[N+](=O)[O-] + C#N (hydrogen cyanide) = CC(C)(C)CC(O)(C#N)C[N+](=O)[O-]                       -41.7                      9.7